Reaction enthalpies from bond strengths, calculated (gas phase, 298.15 K, bond dissociation enthalpies in kJ/mol, ±2 kJ/mol):

CSCC=CC(=O)CCN + hydrogen chloride (Cl) → NCCC(=O)C=CCl + dimethyl sulfide (CSC): ΔH 39.6 kJ/mol
  broken: C-C in CSCC=CC(=O)CCN 394.3, Cl-H in hydrogen chloride (Cl) 431.1
  formed: C-Cl in NCCC(=O)C=CCl 394.7, C-H in dimethyl sulfide (CSC) 391.1

CSCC=CC(=O)CF + ammonia (N) → CSN + CC=CC(=O)CF: ΔH 47.6 kJ/mol
  broken: S-C in CSCC=CC(=O)CF 232.0, N-H in ammonia (N) 448.6
  formed: S-N in CSN 280.9, C-H in CC=CC(=O)CF 352.1

CSCC=CC(=O)CNC(C)=O + hydrogen sulfide (S) → methanethiol (CS) + CC(=O)NCC(=O)C=CCS: ΔH 17.0 kJ/mol
  broken: C-S in CSCC=CC(=O)CNC(C)=O 315.0, S-H in hydrogen sulfide (S) 380.5
  formed: C-S in methanethiol (CS) 311.1, S-H in CC(=O)NCC(=O)C=CCS 367.4

CSCC=CC(=O)CSC + chlorine (ClCl) → CSCC=CCl + CSCC(=O)Cl: ΔH -99.9 kJ/mol
  broken: C-C in CSCC=CC(=O)CSC 407.7, Cl-Cl in chlorine (ClCl) 242.0
  formed: C-Cl in CSCC=CCl 400.8, C-Cl in CSCC(=O)Cl 348.8